Conformers of C#C[C@@H]1C[C@H]1/C=C\c1ccc(C#N)cc1, computed (gas phase, atoms numbered as in the SMILES, hydrogens last, ±0.004 eV)

| conformer | shape | ΔE (eV) |
| --- | --- | --- |
| 1 | C4-C5-C6-C7 -171°; C6-C7-C8-C9 147° | 0.000 |
| 2 | C4-C5-C6-C7 117°; C6-C7-C8-C9 -149° | 0.048 |
| 3 | C4-C5-C6-C7 -46°; C6-C7-C8-C9 148° | 0.082 |